Conformers of COC(=O)c1cc(CCO)sn1 (computed, gas phase, atoms numbered as in the SMILES, hydrogens last, from a machine-learned potential, ±0.1 kcal/mol)

{"conformer": "1", "shape": "C1-O2-C3-O4 0°; O2-C3-C5-C6 178°; C6-C7-C8-C9 133°; C7-C8-C9-O10 66°; C8-C9-O10-H21 -167°", "relative_energy_kcal_per_mol": 0.00}
{"conformer": "2", "shape": "C1-O2-C3-O4 0°; O2-C3-C5-C6 -179°; C6-C7-C8-C9 -88°; C7-C8-C9-O10 -65°; C8-C9-O10-H21 68°", "relative_energy_kcal_per_mol": 0.17}
{"conformer": "3", "shape": "C1-O2-C3-O4 0°; O2-C3-C5-C6 179°; C6-C7-C8-C9 91°; C7-C8-C9-O10 -180°; C8-C9-O10-H21 -180°", "relative_energy_kcal_per_mol": 1.08}
{"conformer": "4", "shape": "C1-O2-C3-O4 0°; O2-C3-C5-C6 -179°; C6-C7-C8-C9 76°; C7-C8-C9-O10 -67°; C8-C9-O10-H21 171°", "relative_energy_kcal_per_mol": 1.14}
{"conformer": "5", "shape": "C1-O2-C3-O4 1°; O2-C3-C5-C6 1°; C6-C7-C8-C9 -92°; C7-C8-C9-O10 63°; C8-C9-O10-H21 -63°", "relative_energy_kcal_per_mol": 1.27}